**Calculated electron affinities of radicals (isolated molecules, 298.15 K, from a machine-learned potential, ±0.6 kcal/mol)**

radical: anion; electron affinity (kcal/mol)
[CH2]C(=O)c1cccc2ccc(SC)cc12: [CH2-]C(=O)c1cccc2ccc(SC)cc12; 52.7
CS(=O)(=O)c1cccc2ccc(C[O])cc12: CS(=O)(=O)c1cccc2ccc(C[O-])cc12; 57.8
[CH2]S(=O)(=O)c1cccc2ccc(S)cc12: [CH2-]S(=O)(=O)c1cccc2ccc(S)cc12; 59.0
[CH2]S(=O)(=O)c1cccc2ccc(CO)cc12: [CH2-]S(=O)(=O)c1cccc2ccc(CO)cc12; 59.3
[CH2]S(=O)(=O)c1cccc2ccc(Cl)cc12: [CH2-]S(=O)(=O)c1cccc2ccc(Cl)cc12; 59.8
CS(=O)(=O)c1cccc2ccc([S])cc12: CS(=O)(=O)c1cccc2ccc([S-])cc12; 66.9